# Calculated conformers (gas phase, atoms numbered as in the SMILES, hydrogens last, from a machine-learned potential, ±0.4 kJ/mol)

## C[C@@H]1CNCO[C@@H]1CC[C@@H]1CCOC[C@@H](C(N)=O)C1

conformer	shape	relative energy (kJ/mol)
1	O6-C7-C8-C9 82°; C7-C8-C9-C10 -61°; C8-C9-C10-C11 -60°; C14-C15-C16-N17 -122°; C15-C16-N17-H42 3°; C1 on C2 axial; C8 on C7 equatorial	0.0
2	O6-C7-C8-C9 178°; C7-C8-C9-C10 -114°; C8-C9-C10-C11 -173°; C14-C15-C16-N17 16°; C15-C16-N17-H42 174°; C1 on C2 axial; C8 on C7 equatorial; hydrogen bond N17-H···O13 1.96 Å	1.7
3	O6-C7-C8-C9 49°; C7-C8-C9-C10 176°; C8-C9-C10-C11 -167°; C14-C15-C16-N17 82°; C15-C16-N17-H42 13°; C1 on C2 equatorial; C8 on C7 axial	3.5
4	O6-C7-C8-C9 65°; C7-C8-C9-C10 175°; C8-C9-C10-C11 -171°; C14-C15-C16-N17 131°; C15-C16-N17-H42 -16°; C1 on C2 axial; C8 on C7 equatorial	4.1
5	O6-C7-C8-C9 154°; C7-C8-C9-C10 65°; C8-C9-C10-C11 -96°; C14-C15-C16-N17 17°; C15-C16-N17-H42 15°; C1 on C2 axial; C8 on C7 equatorial; hydrogen bond N17-H···O13 1.96 Å	8.6

## C[C@@H]1CNCO[C@@H]1CC[C@@H]1CCOC[C@H](C(N)=O)C1

conformer	shape	relative energy (kJ/mol)
1	O6-C7-C8-C9 179°; C7-C8-C9-C10 -172°; C8-C9-C10-C11 -60°; C14-C15-C16-N17 155°; C15-C16-N17-H42 -1°; C1 on C2 axial; C8 on C7 equatorial	0.0
2	O6-C7-C8-C9 68°; C7-C8-C9-C10 -169°; C8-C9-C10-C11 -64°; C14-C15-C16-N17 106°; C15-C16-N17-H42 -174°; C1 on C2 axial; C8 on C7 equatorial	0.2
3	O6-C7-C8-C9 55°; C7-C8-C9-C10 59°; C8-C9-C10-C11 49°; C14-C15-C16-N17 134°; C15-C16-N17-H42 172°; C1 on C2 axial; C8 on C7 equatorial	0.2
4	O6-C7-C8-C9 178°; C7-C8-C9-C10 -170°; C8-C9-C10-C11 -65°; C14-C15-C16-N17 102°; C15-C16-N17-H42 -6°; C1 on C2 axial; C8 on C7 equatorial	0.4
5	O6-C7-C8-C9 66°; C7-C8-C9-C10 -179°; C8-C9-C10-C11 60°; C14-C15-C16-N17 101°; C15-C16-N17-H42 -4°; C1 on C2 axial; C8 on C7 equatorial	0.9

## C[C@@H]1CNCO[C@@H]1CC[C@H]1CCOC[C@@H](C(N)=O)C1

conformer	shape	relative energy (kJ/mol)
1	O6-C7-C8-C9 64°; C7-C8-C9-C10 174°; C8-C9-C10-C11 58°; C14-C15-C16-N17 -74°; C15-C16-N17-H42 -178°; C1 on C2 axial; C8 on C7 equatorial	0.0
2	O6-C7-C8-C9 51°; C7-C8-C9-C10 170°; C8-C9-C10-C11 170°; C14-C15-C16-N17 0°; C15-C16-N17-H42 27°; C1 on C2 equatorial; C8 on C7 axial; hydrogen bond N17-H···O13 2.02 Å	8.9
3	O6-C7-C8-C9 79°; C7-C8-C9-C10 -63°; C8-C9-C10-C11 94°; C14-C15-C16-N17 97°; C15-C16-N17-H42 -177°; C1 on C2 axial; C8 on C7 equatorial	9.9
4	O6-C7-C8-C9 -176°; C7-C8-C9-C10 -72°; C8-C9-C10-C11 83°; C14-C15-C16-N17 -85°; C15-C16-N17-H42 -178°; C1 on C2 axial; C8 on C7 equatorial	11.1
5	O6-C7-C8-C9 65°; C7-C8-C9-C10 -176°; C8-C9-C10-C11 167°; C14-C15-C16-N17 39°; C15-C16-N17-H42 3°; hydrogen bond N17-H···O13 2.13 Å	12.0

## CS[C@@H]1C[C@@H](C(N)=O)[C@H](C(F)(F)F)CS1

conformer	shape	relative energy (kJ/mol)
1	C1-S2-C3-C4 -172°; C4-C5-C6-N7 -112°; C5-C6-N7-H23 -17°; C5-C9-C10-F11 -60°; S2 on C3 axial; C6 on C5 equatorial; C10 on C9 equatorial	0.0
2	C1-S2-C3-C4 -54°; C4-C5-C6-N7 -117°; C5-C6-N7-H23 -173°; C5-C9-C10-F11 -56°; S2 on C3 axial; C6 on C5 equatorial; C10 on C9 equatorial	7.4
3	C1-S2-C3-C4 -171°; C4-C5-C6-N7 67°; C5-C6-N7-H23 172°; C5-C9-C10-F11 -59°; S2 on C3 axial; C6 on C5 equatorial; C10 on C9 equatorial	14.0
4	C1-S2-C3-C4 -83°; C4-C5-C6-N7 -96°; C5-C6-N7-H23 -176°; C5-C9-C10-F11 53°	18.1